## Enthalpies of homolysis of Fc1nccc(Br)n1, calculated (gas phase, 298.15 K, from a machine-learned potential, ±1.9 kJ/mol)

bond,radicals formed,enthalpy of homolysis (kJ/mol)
C-Br,Fc1n[c]ccn1 + [Br],323
C-H,Fc1n[c]cc(Br)n1 + [H],455
C-H,Fc1nc[c]c(Br)n1 + [H],490
C-F,[F] + Brc1ccn[c]n1,541